Conformers (computed, gas phase, atoms numbered as in the SMILES, hydrogens last, from a machine-learned potential, ±0.4 kJ/mol)

**O=S(=O)(N[C@]12CCS[C@@H]1CC2)[C@@H]1CCSC1**

| conformer | shape | relative energy (kJ/mol) |
| --- | --- | --- |
| 1 | O1-S2-N4-C5 -26°; S2-N4-C5-C6 -65°; O1-S2-C12-C13 68° | 0.0 |
| 2 | O1-S2-N4-C5 -20°; S2-N4-C5-C6 -66°; O1-S2-C12-C13 -53° | 0.0 |
| 3 | O1-S2-N4-C5 130°; S2-N4-C5-C6 -74°; O1-S2-C12-C13 50° | 0.4 |
| 4 | O1-S2-N4-C5 102°; S2-N4-C5-C6 -64°; O1-S2-C12-C13 -61° | 4.1 |
| 5 | O1-S2-N4-C5 -35°; S2-N4-C5-C6 -58°; O1-S2-C12-C13 -41° | 4.6 |

**CN(CCCc1ccc2ccccc2c1)[C@H]1CC[C@H](O)C1**

| conformer | shape | relative energy (kJ/mol) |
| --- | --- | --- |
| 1 | C1-N2-C3-C4 -68°; N2-C3-C4-C5 -54°; C3-C4-C5-C6 -59°; C4-C5-C6-C7 -69°; C1-N2-C16-C17 162° | 0.0 |
| 2 | C1-N2-C3-C4 -67°; N2-C3-C4-C5 -51°; C3-C4-C5-C6 -57°; C4-C5-C6-C7 108°; C1-N2-C16-C17 56° | 0.1 |
| 3 | C1-N2-C3-C4 -70°; N2-C3-C4-C5 -55°; C3-C4-C5-C6 -59°; C4-C5-C6-C7 -68°; C1-N2-C16-C17 161° | 5.2 |
| 4 | C1-N2-C3-C4 145°; N2-C3-C4-C5 -54°; C3-C4-C5-C6 -58°; C4-C5-C6-C7 -70°; C1-N2-C16-C17 -178° | 5.7 |
| 5 | C1-N2-C3-C4 -74°; N2-C3-C4-C5 -172°; C3-C4-C5-C6 59°; C4-C5-C6-C7 -132°; C1-N2-C16-C17 58° | 6.2 |

**O=[N+]([O-])c1ccc([C@H]2C=CCC2)cc1**

| conformer | shape | relative energy (kJ/mol) |
| --- | --- | --- |
| 1 | O1-N2-C4-C5 179°; C6-C7-C8-C9 -46° | 0.0 |
| 2 | O1-N2-C4-C5 179°; C6-C7-C8-C9 142° | 1.1 |

**CC(C)NC[C@H]1C[C@H](N)CC[C@]1(Cl)C(=O)O**

| conformer | shape | relative energy (kJ/mol) |
| --- | --- | --- |
| 1 | C1-C2-N4-C5 67°; C2-N4-C5-C6 -113°; N4-C5-C6-C7 177°; C7-C8-N9-H31 -172°; C11-C12-C14-O15 2°; hydrogen bond O16-H···N4 1.66 Å | 0.0 |
| 2 | C1-C2-N4-C5 56°; C2-N4-C5-C6 67°; N4-C5-C6-C7 49°; C7-C8-N9-H31 -180°; C11-C12-C14-O15 15°; C5 on C6 axial; N9 on C8 equatorial; Cl13 on C12 equatorial; C14 on C12 axial | 3.6 |
| 3 | C1-C2-N4-C5 53°; C2-N4-C5-C6 65°; N4-C5-C6-C7 50°; C7-C8-N9-H31 59°; C11-C12-C14-O15 -146°; C5 on C6 axial; N9 on C8 equatorial; Cl13 on C12 equatorial; C14 on C12 axial | 3.8 |
| 4 | C1-C2-N4-C5 159°; C2-N4-C5-C6 162°; N4-C5-C6-C7 -71°; C7-C8-N9-H31 -55°; C11-C12-C14-O15 -140°; C5 on C6 axial; N9 on C8 equatorial; Cl13 on C12 equatorial; C14 on C12 axial | 6.7 |
| 5 | C1-C2-N4-C5 -63°; C2-N4-C5-C6 -114°; N4-C5-C6-C7 179°; C7-C8-N9-H31 -66°; C11-C12-C14-O15 2°; hydrogen bond O16-H···N4 1.64 Å | 7.6 |

**CC(=O)C[C@H]1COC(=O)[C@@H]1C(F)(F)F**

| conformer | shape | relative energy (kJ/mol) |
| --- | --- | --- |
| 1 | C1-C2-C4-C5 177°; C2-C4-C5-C6 64°; C8-C10-C11-F12 67° | 0.0 |
| 2 | C1-C2-C4-C5 178°; C2-C4-C5-C6 70°; C8-C10-C11-F12 -60° | 1.1 |
| 3 | C1-C2-C4-C5 -171°; C2-C4-C5-C6 -67°; C8-C10-C11-F12 -175° | 1.9 |
| 4 | C1-C2-C4-C5 -177°; C2-C4-C5-C6 -64°; C8-C10-C11-F12 -56° | 2.0 |
| 5 | C1-C2-C4-C5 -179°; C2-C4-C5-C6 178°; C8-C10-C11-F12 63° | 4.8 |

**CP(C)[C@H](O)CC(=O)CCN**

| conformer | shape | relative energy (kJ/mol) |
| --- | --- | --- |
| 1 | C1-P2-C4-O5 49°; P2-C4-O5-H19 172°; P2-C4-C6-C7 -175°; C4-C6-C7-O8 -6°; C6-C7-C9-C10 174°; hydrogen bond O5-H···O8 2.09 Å | 0.0 |
| 2 | C1-P2-C4-O5 -66°; P2-C4-O5-H19 173°; P2-C4-C6-C7 178°; C4-C6-C7-O8 0°; C6-C7-C9-C10 -172°; hydrogen bond O5-H···O8 2.12 Å | 1.2 |
| 3 | C1-P2-C4-O5 -62°; P2-C4-O5-H19 -83°; P2-C4-C6-C7 61°; C4-C6-C7-O8 52°; C6-C7-C9-C10 -176°; hydrogen bond O5-H···O8 1.96 Å | 1.8 |
| 4 | C1-P2-C4-O5 50°; P2-C4-O5-H19 -101°; P2-C4-C6-C7 -175°; C4-C6-C7-O8 56°; C6-C7-C9-C10 86°; hydrogen bond O5-H···N11 1.91 Å | 3.7 |
| 5 | C1-P2-C4-O5 -53°; P2-C4-O5-H19 173°; P2-C4-C6-C7 -174°; C4-C6-C7-O8 -7°; C6-C7-C9-C10 177°; hydrogen bond O5-H···O8 2.08 Å | 5.3 |